**Conformers, calculated (gas phase, atoms numbered as in the SMILES, hydrogens last, ±0.4 kJ/mol)**

CS[C@H]1CC[C@@H]2CCCCC[C@@]2(Oc2nnn(C(=O)O)n2)CC1

conformer	shape	ΔE (kJ/mol)
1	C1-S2-C3-C4 164°; C11-C12-O13-C14 61°; C12-O13-C14-N15 -179°; N16-N17-C18-O19 -180°; N17-C18-O20-H43 0°; hydrogen bond O20-H···N16 2.03 Å	0.0
2	C1-S2-C3-C4 62°; C11-C12-O13-C14 172°; C12-O13-C14-N15 5°; N16-N17-C18-O19 0°; N17-C18-O20-H43 0°; hydrogen bond O20-H···N21 2.01 Å	6.3
3	C1-S2-C3-C4 166°; C11-C12-O13-C14 48°; C12-O13-C14-N15 47°; N16-N17-C18-O19 -180°; N17-C18-O20-H43 -180°	8.8
4	C1-S2-C3-C4 166°; C11-C12-O13-C14 173°; C12-O13-C14-N15 -179°; N16-N17-C18-O19 0°; N17-C18-O20-H43 180°	11.3
5	C1-S2-C3-C4 62°; C11-C12-O13-C14 60°; C12-O13-C14-N15 4°; N16-N17-C18-O19 180°; N17-C18-O20-H43 180°	12.4

CS[C@H]1CC[C@H]2CCNC[C@H]2CC1

conformer	shape	ΔE (kJ/mol)
1	C1-S2-C3-C4 52°; C5 on C6 equatorial; C12 on C11 axial	0.0
2	C1-S2-C3-C4 157°; C5 on C6 equatorial; C12 on C11 axial	0.1
3	C1-S2-C3-C4 62°; C5 on C6 equatorial; C12 on C11 axial	7.7
4	C1-S2-C3-C4 -68°; C5 on C6 equatorial; C12 on C11 axial	8.7
5	C1-S2-C3-C4 166°; C5 on C6 equatorial; C12 on C11 axial	9.9

CS[C@H]1CC[C@@H]2CCNC[C@H]2CC1

conformer	shape	ΔE (kJ/mol)
1	C1-S2-C3-C4 52°; C5 on C6 equatorial; C12 on C11 equatorial	0.0
2	C1-S2-C3-C4 158°; C5 on C6 equatorial; C12 on C11 equatorial	0.1
3	C1-S2-C3-C4 63°; C5 on C6 equatorial; C12 on C11 equatorial	4.4
4	C1-S2-C3-C4 170°; C5 on C6 equatorial; C12 on C11 equatorial	6.5
5	C1-S2-C3-C4 66°; C5 on C6 equatorial; C12 on C11 equatorial	9.1

CS[C@H]1CC[C@@H]2CCNC[C@@H]2CC1

conformer	shape	ΔE (kJ/mol)
1	C1-S2-C3-C4 72°; C5 on C6 equatorial; C12 on C11 axial	0.0
2	C1-S2-C3-C4 -57°; C5 on C6 equatorial; C12 on C11 axial	2.5
3	C1-S2-C3-C4 163°; C5 on C6 axial; C12 on C11 equatorial	9.4
4	C1-S2-C3-C4 -74°; C5 on C6 axial; C12 on C11 equatorial	15.5
5	C1-S2-C3-C4 -64°; C5 on C6 axial; C12 on C11 equatorial	16.9